Reaction enthalpies from bond strengths (computed, gas phase, 298.15 K, bond dissociation enthalpies in kJ/mol, machine-learned potential, ±2 kJ/mol):

CC(=O)c1ccc(N)nn1 + chlorine (ClCl) → Nc1ccc(Cl)nn1 + acetyl chloride (CC(=O)Cl): ΔH -93.8 kJ/mol
  broken: C-C in CC(=O)c1ccc(N)nn1 406.8, Cl-Cl in chlorine (ClCl) 242.0
  formed: C-Cl in Nc1ccc(Cl)nn1 390.2, C-Cl in acetyl chloride (CC(=O)Cl) 352.4

CC(=O)c1ccc(S(C)(=O)=O)nn1 + hydrogen bromide (Br) → CS(=O)(=O)c1ccc(Br)nn1 + acetaldehyde (CC=O): ΔH 66.1 kJ/mol
  broken: C-C in CC(=O)c1ccc(S(C)(=O)=O)nn1 398.6, Br-H in hydrogen bromide (Br) 364.7
  formed: C-Br in CS(=O)(=O)c1ccc(Br)nn1 324.3, C-H in acetaldehyde (CC=O) 372.9

CC(=O)c1ccc(S)nn1 + methane (C) → CC(=O)c1ccc(C)nn1 + hydrogen sulfide (S): ΔH -8.0 kJ/mol
  broken: C-S in CC(=O)c1ccc(S)nn1 363.6, C-H in methane (C) 438.0
  formed: C-C in CC(=O)c1ccc(C)nn1 429.1, S-H in hydrogen sulfide (S) 380.5

CC(C)(C)c1ccc(C#N)nn1 + hydrogen bromide (Br) → CC(C)(C)Br + N#Cc1cccnn1: ΔH 24.1 kJ/mol
  broken: C-C in CC(C)(C)c1ccc(C#N)nn1 416.7, Br-H in hydrogen bromide (Br) 364.7
  formed: C-Br in CC(C)(C)Br 297.3, C-H in N#Cc1cccnn1 460.0

CC(C)(C)c1ccc(C(C)(C)C)nn1 + ammonia (N) → CC(C)(C)c1ccc(N)nn1 + isobutane (CC(C)C): ΔH 11.2 kJ/mol
  broken: C-C in CC(C)(C)c1ccc(C(C)(C)C)nn1 409.3, N-H in ammonia (N) 448.6
  formed: C-N in CC(C)(C)c1ccc(N)nn1 441.8, C-H in isobutane (CC(C)C) 404.9